**Deprotonation enthalpies of COc1cccc(NCC(N)=O)c1 (computed, gas phase, 298.15 K, machine-learned potential, ±2 kJ/mol)**

ion formed: atom, deprotonation enthalpy (kJ/mol)
- COc1cccc(NCC([NH-])=O)c1: N, 1467
- COc1cccc([N-]CC(N)=O)c1: N, 1472
- COc1cccc(N[CH-]C(N)=O)c1: C, 1528